Electron affinities of radicals (computed, gas phase, 298.15 K, machine-learned potential, ±0.4 kcal/mol):

radical: anion; electron affinity (kcal/mol)
O=C[C](F)CO: O=C[C-](F)CO; 49.7
[O]CC(F)C=O: O=CC(F)C[O-]; 60.0